## Geometry, computed (gas phase, Å, at the energy minimum)

### CN1CCCCC1=O, C6H11NO

19
CN1CCCCC1=O
C 1.506 -1.637 0.941
N 0.510 -0.699 0.463
C 0.930 0.694 0.422
C -0.218 1.645 0.155
C -1.000 1.171 -1.057
C -1.570 -0.208 -0.764
C -0.569 -1.200 -0.207
O -0.761 -2.401 -0.316
H 1.030 -2.591 1.132
H 1.948 -1.249 1.858
H 2.300 -1.783 0.204
H 1.701 0.821 -0.349
H 1.399 0.924 1.381
H -0.877 1.679 1.025
H 0.184 2.647 0.006
H -1.803 1.865 -1.304
H -0.336 1.125 -1.923
H -2.368 -0.130 -0.021
H -2.005 -0.674 -1.645

Rotational constants (GHz): 3.047, 2.088, 1.316

### COC(=O)[C@H]1CCN(C(=O)OC)C(=O)C1, C9H13NO5

28
COC(=O)[C@H]1CCN(C(=O)OC)C(=O)C1
C 4.243 1.551 -2.083
O 2.925 0.997 -1.975
C 2.250 1.378 -0.880
O 2.692 2.132 -0.051
C 0.904 0.699 -0.812
C 1.064 -0.720 -0.274
C -0.279 -1.412 -0.250
N -1.275 -0.644 0.514
C -2.346 -1.413 0.983
O -2.530 -2.550 0.622
O -3.062 -0.785 1.905
C -4.184 -1.537 2.381
C -1.346 0.757 0.402
O -2.363 1.380 0.577
C -0.043 1.463 0.096
H 4.653 1.146 -3.000
H 4.846 1.259 -1.228
H 4.191 2.635 -2.129
H 0.508 0.641 -1.828
H 1.483 -0.677 0.734
H 1.744 -1.295 -0.901
H -0.642 -1.568 -1.269
H -0.203 -2.390 0.214
H -4.842 -1.793 1.555
H -3.850 -2.447 2.871
H -4.686 -0.882 3.083
H -0.305 2.437 -0.310
H 0.455 1.636 1.053

Rotational constants (GHz): 1.788, 0.269, 0.245

### COC(=O)[C@H]1CCN(C(C)=O)C(=O)C1, C9H13NO4

27
COC(=O)[C@H]1CCN(C(C)=O)C(=O)C1
C -0.844 -3.129 -3.354
O -0.368 -2.586 -2.115
C -0.991 -1.465 -1.725
O -1.890 -0.951 -2.341
C -0.381 -0.920 -0.456
C 0.917 -0.185 -0.772
C 1.554 0.300 0.510
N 0.638 1.120 1.319
C 1.286 1.985 2.231
C 0.486 2.998 2.997
O 2.491 1.916 2.334
C -0.736 0.878 1.344
O -1.465 1.339 2.196
C -1.327 0.053 0.221
H -0.232 -4.002 -3.544
H -0.734 -2.398 -4.151
H -1.892 -3.404 -3.265
H -0.151 -1.766 0.196
H 1.620 -0.841 -1.284
H 0.701 0.660 -1.430
H 1.894 -0.549 1.107
H 2.428 0.909 0.304
H -0.042 2.516 3.814
H 1.194 3.724 3.384
H -0.265 3.475 2.374
H -1.689 0.763 -0.525
H -2.205 -0.439 0.632

Rotational constants (GHz): 1.810, 0.336, 0.295

### COC(=O)[C@H]1CCN(C(F)(F)F)C(=O)C1, C8H10F3NO3

25
COC(=O)[C@H]1CCN(C(F)(F)F)C(=O)C1
C 0.901 2.950 -2.922
O 0.208 2.214 -1.905
C 0.998 1.469 -1.119
O 2.195 1.415 -1.231
C 0.178 0.682 -0.125
C -0.414 -0.548 -0.806
C -1.293 -1.309 0.162
N -0.569 -1.631 1.403
C -1.223 -2.522 2.302
F -0.363 -3.263 2.977
F -2.007 -1.890 3.180
F -2.014 -3.349 1.611
C 0.342 -0.739 1.981
O 0.616 -0.783 3.156
C 1.031 0.225 1.044
H 1.601 3.647 -2.469
H 0.132 3.479 -3.472
H 1.444 2.270 -3.573
H -0.640 1.321 0.213
H 0.397 -1.191 -1.156
H -1.017 -0.261 -1.667
H -1.615 -2.239 -0.292
H -2.185 -0.721 0.396
H 1.378 1.055 1.653
H 1.918 -0.281 0.657

Rotational constants (GHz): 1.577, 0.282, 0.258

### COC(=O)[C@H]1CCN(C(N)=O)C(=O)C1, C8H12N2O4

26
COC(=O)[C@H]1CCN(C(N)=O)C(=O)C1
C 1.856 -1.482 -2.985
O 1.586 -0.223 -2.354
C 1.407 -0.293 -1.027
O 1.476 -1.317 -0.396
C 1.073 1.061 -0.446
C -0.354 1.450 -0.823
C -1.331 0.415 -0.313
N -1.159 0.123 1.121
C -2.282 -0.571 1.674
N -2.230 -0.855 2.986
O -3.220 -0.841 0.952
C 0.026 0.336 1.793
O 0.198 0.040 2.965
C 1.160 1.033 1.066
H 2.741 -1.938 -2.551
H 2.014 -1.253 -4.033
H 1.010 -2.153 -2.860
H 1.777 1.783 -0.858
H -0.574 2.425 -0.385
H -0.467 1.533 -1.902
H -1.229 -0.518 -0.871
H -2.354 0.750 -0.450
H -2.983 -1.415 3.339
H -1.371 -0.701 3.492
H 2.069 0.555 1.420
H 1.163 2.058 1.444

Rotational constants (GHz): 1.237, 0.457, 0.417

### COC(=O)[C@H]1CCN(CN)C(=O)C1, C8H14N2O3

27
COC(=O)[C@H]1CCN(CN)C(=O)C1
C -3.043 0.790 -3.222
O -1.848 0.456 -2.507
C -1.776 0.973 -1.271
O -2.626 1.681 -0.794
C -0.518 0.529 -0.567
C -0.301 1.287 0.728
C 1.020 0.870 1.341
N 1.154 -0.578 1.444
C 2.286 -1.092 2.220
N 3.491 -1.371 1.480
C 0.543 -1.466 0.613
O 0.867 -2.645 0.588
C -0.594 -0.966 -0.256
H -2.960 0.287 -4.178
H -3.113 1.866 -3.357
H -3.917 0.442 -2.677
H 0.319 0.703 -1.250
H -0.298 2.363 0.558
H -1.122 1.069 1.412
H 1.112 1.284 2.345
H 1.846 1.277 0.746
H 2.500 -0.352 2.990
H 1.963 -2.013 2.695
H 3.303 -2.094 0.799
H 3.829 -0.552 0.994
H -1.521 -1.179 0.284
H -0.595 -1.571 -1.159

Rotational constants (GHz): 1.911, 0.397, 0.356